## Vibrations (calculated, isolated molecules, harmonic)

### C#Cc1cc(C(C)C)ccn1, C10H11N

Vibrational wavenumbers, cm⁻¹: 32, 102, 115, 150, 217, 232, 264, 305, 314, 342, 455, 490, 496, 537, 567, 640, 660, 663, 738, 761, 861, 872, 913, 935, 938, 976, 991, 1007, 1093, 1123, 1139, 1161, 1208, 1256, 1282, 1313, 1351, 1373, 1404, 1421, 1437, 1493, 1498, 1502, 1510, 1518, 1604, 1642, 2172, 3035, 3036, 3041, 3109, 3115, 3120, 3122, 3172, 3192, 3196, 3464
Zero-point energy: 476.6 kJ/mol
Entropy at 298.15 K (vibrations below 60 cm^-1 counted as 60): 421.2 J/(mol K)
Rotational constants (GHz): 1.834, 0.744, 0.597

### NC[C@H](CF)c1cccs1, C7H10FNS

Vibrational wavenumbers, cm⁻¹: 28, 82, 106, 132, 182, 221, 266, 291, 337, 416, 499, 541, 606, 633, 679, 710, 762, 841, 854, 865, 888, 917, 958, 1050, 1065, 1088, 1098, 1110, 1148, 1160, 1223, 1250, 1260, 1313, 1328, 1356, 1397, 1426, 1433, 1484, 1515, 1520, 1580, 1657, 2964, 3050, 3066, 3100, 3115, 3211, 3226, 3257, 3503, 3593
Zero-point energy: 426.8 kJ/mol
Entropy at 298.15 K (vibrations below 60 cm^-1 counted as 60): 418.2 J/(mol K)
Rotational constants (GHz): 1.805, 0.757, 0.670

### ON[C@H]1CCCC[C@H](COc2cncnn2)C1, C11H18N4O2

Vibrational wavenumbers, cm⁻¹: 28, 37, 39, 74, 118, 136, 163, 182, 209, 215, 251, 272, 311, 325, 338, 358, 401, 429, 462, 495, 504, 518, 546, 596, 627, 685, 772, 787, 816, 830, 852, 869, 902, 914, 923, 948, 974, 982, 985, 1011, 1032, 1044, 1051, 1083, 1092, 1099, 1114, 1130, 1156, 1178, 1182, 1228, 1235, 1241, 1256, 1266, 1277, 1308, 1317, 1327, 1338, 1348, 1354, 1382, 1392, 1397, 1400, 1404, 1410, 1417, 1426, 1467, 1485, 1493, 1494, 1496, 1503, 1511, 1515, 1566, 1623, 3001, 3013, 3016, 3017, 3028, 3035, 3046, 3055, 3057, 3070, 3076, 3090, 3099, 3101, 3184, 3218, 3453, 3838
Zero-point energy: 785.4 kJ/mol
Entropy at 298.15 K (vibrations below 60 cm^-1 counted as 60): 526.5 J/(mol K)
Rotational constants (GHz): 0.923, 0.233, 0.192

### ON[C@H]1CCCC[C@@H](COc2cncnn2)C1, C11H18N4O2

Vibrational wavenumbers, cm⁻¹: 27, 37, 48, 76, 124, 139, 140, 177, 205, 215, 233, 275, 300, 332, 341, 370, 400, 408, 457, 490, 512, 539, 546, 598, 627, 682, 772, 775, 818, 850, 870, 880, 889, 905, 922, 947, 969, 981, 1015, 1020, 1040, 1044, 1054, 1060, 1090, 1093, 1115, 1128, 1156, 1181, 1184, 1213, 1236, 1241, 1250, 1263, 1280, 1313, 1320, 1325, 1337, 1357, 1363, 1377, 1395, 1398, 1401, 1405, 1414, 1417, 1426, 1466, 1486, 1493, 1495, 1500, 1505, 1512, 1514, 1566, 1623, 2997, 3010, 3016, 3018, 3027, 3032, 3038, 3048, 3056, 3069, 3072, 3078, 3088, 3103, 3184, 3219, 3465, 3839
Zero-point energy: 785.4 kJ/mol
Entropy at 298.15 K (vibrations below 60 cm^-1 counted as 60): 528.9 J/(mol K)
Rotational constants (GHz): 0.925, 0.198, 0.171

### C=CCO/C=C\NC(C)=O, C7H11NO2

Vibrational wavenumbers, cm⁻¹: 14, 41, 55, 93, 101, 155, 167, 243, 276, 342, 441, 500, 545, 556, 600, 626, 641, 721, 730, 894, 902, 946, 949, 1006, 1010, 1022, 1045, 1059, 1081, 1161, 1183, 1236, 1289, 1316, 1325, 1388, 1406, 1417, 1453, 1480, 1492, 1499, 1536, 1699, 1748, 1756, 3010, 3058, 3088, 3144, 3147, 3152, 3163, 3203, 3252, 3267, 3651
Zero-point energy: 456.2 kJ/mol
Entropy at 298.15 K (vibrations below 60 cm^-1 counted as 60): 446.7 J/(mol K)
Rotational constants (GHz): 3.053, 0.544, 0.532

### CC(C)(C)NC(=S)NC(N)=O, C6H13N3OS

Vibrational wavenumbers, cm⁻¹: 44, 72, 107, 136, 145, 210, 220, 242, 283, 286, 321, 343, 356, 362, 409, 464, 468, 475, 586, 608, 638, 686, 734, 749, 786, 851, 945, 947, 969, 986, 1029, 1059, 1070, 1118, 1178, 1262, 1272, 1292, 1329, 1402, 1402, 1428, 1442, 1478, 1495, 1498, 1501, 1513, 1530, 1573, 1617, 1639, 1764, 3035, 3039, 3043, 3110, 3114, 3116, 3131, 3146, 3149, 3424, 3601, 3618, 3727
Zero-point energy: 529.8 kJ/mol
Entropy at 298.15 K (vibrations below 60 cm^-1 counted as 60): 460.9 J/(mol K)
Rotational constants (GHz): 1.351, 0.655, 0.488